## Geometry of C[S@](=O)C[C@@](O)(C#N)c1cccs1, C8H9NO2S2 (calculated, gas phase, Å, at the energy minimum)

Rotational constants (GHz): 1.192, 0.394, 0.357

22
C[S@](=O)C[C@@](O)(C#N)c1cccs1 C8H9NO2S2
H -3.161 0.576 3.322
C 3.501 0.007 -1.224
C 1.075 -0.302 -1.012
C 1.399 0.594 -1.992
C 2.803 0.771 -2.115
H -0.651 1.286 0.335
C -2.217 0.713 2.802
H -2.033 1.773 2.635
H -1.405 0.251 3.360
H 4.569 -0.074 -1.113
C -0.288 -0.694 -0.507
H 0.008 0.068 1.474
O -0.222 -2.024 -0.071
S -2.373 -0.110 1.219
C -1.272 -0.529 -1.611
C -0.687 0.244 0.652
O -2.395 -1.577 1.499
H 0.663 1.089 -2.609
S 2.469 -0.941 -0.242
N -2.048 -0.355 -2.451
H -1.004 -2.187 0.489
H 3.270 1.421 -2.838